Calculated forces (±0.009 eV/Å), one bond to hydrogen stretched or pressed. Atoms in the order of the SMILES, hydrogens last

molecule                                      bond    relaxed length (Å)  length (Å)  force on H, away from its neighbour (eV/Å)  energy above the relaxed shape (eV)
CS(=O)(=O)[C@H]1C(=O)NC(=O)[C@H]1c1ccc(F)cc1  C1–H19  1.09                0.99        3.87                                        0.15